Geometry, calculated (gas phase, Å, at the energy minimum):

26
C10H10N2O3S
N 3.515 -2.389 1.724
C 0.767 2.312 -2.604
S 0.365 -1.164 3.038
C 2.402 -2.105 1.597
O -0.976 -1.580 -0.454
H -1.759 -1.948 2.389
H -0.557 3.405 -3.889
C -0.462 2.583 -3.193
H 1.409 0.186 0.590
H 1.861 1.039 -1.281
H 1.630 2.915 -2.846
C -0.157 -0.678 -0.456
C -1.360 -0.993 2.717
H -1.518 -0.221 1.971
H -2.288 0.098 -1.774
H -1.793 -0.697 3.671
C -1.568 1.792 -2.897
O 0.920 0.132 3.286
C -0.218 0.469 -1.403
H 0.402 -2.546 1.091
C -1.446 0.733 -2.009
O 0.568 -2.244 3.949
N 0.884 -0.659 0.439
C 0.891 1.258 -1.707
H -2.522 1.999 -3.360
C 1.009 -1.699 1.411
SMILES: CS(=O)(=O)[C@H](C#N)NC(=O)c1ccccc1

32
C12H15NO3S
C 1.486 0.795 -3.723
H -0.667 -3.283 4.805
C -1.760 -2.149 1.806
H 2.418 -1.174 -3.272
H 1.164 -0.085 0.262
C 0.273 -1.027 2.460
O 0.136 3.368 -2.230
C 1.550 0.589 -2.240
H -2.558 -2.268 1.088
S 0.317 2.637 -1.009
H -2.499 -3.620 3.177
H -0.587 0.677 -1.972
C -0.692 -2.706 3.891
O 1.465 2.888 -0.182
C -0.756 -1.220 1.537
C 0.301 -1.767 3.636
C -1.723 -2.895 2.976
H 2.373 1.171 -4.207
H 2.488 0.814 -1.750
O -1.926 -0.303 -0.319
N 0.294 0.099 -0.206
C 0.330 0.870 -1.416
H -1.009 2.321 0.923
C -0.864 -0.446 0.265
H 0.598 -1.171 -3.194
H 1.093 -1.606 4.353
H -1.992 2.454 -0.569
H 1.036 -0.278 2.293
H 0.556 1.166 -4.127
H -1.222 3.910 0.135
C -1.135 2.837 -0.024
C 1.513 -0.598 -3.165
SMILES: CS(=O)(=O)[C@H](NC(=O)c1ccccc1)C1CC1

25
C9H11NO3S
C 0.741 0.399 -0.154
H -1.370 1.295 3.921
H 2.505 -1.080 -1.226
H -2.236 3.837 0.585
H -0.591 -1.086 -2.201
O -0.057 -3.426 -0.790
H -0.467 -2.384 -3.424
H 0.482 -1.331 0.923
H 0.820 -1.143 -3.301
H -0.667 2.510 -0.818
H 0.176 -0.013 2.534
O 1.187 0.885 -1.180
H -2.584 3.220 2.956
C -1.910 2.642 2.339
C -0.845 2.251 0.216
C -0.368 0.810 2.091
C -1.714 2.990 1.006
N 1.058 -0.875 0.237
O 1.861 -3.599 -2.368
C 0.086 -1.728 -2.756
S 0.923 -2.802 -1.634
H 2.496 -2.378 0.001
C -0.175 1.151 0.752
C -1.233 1.556 2.882
C 1.880 -1.701 -0.590
SMILES: CS(=O)(=O)CNC(=O)c1ccccc1